Bond dissociation enthalpies (computed, isolated molecules, 298.15 K, some bonds left out, ±2 kJ/mol):

**Nc1ccc(C=CCO)cc1**

{"bond": "C-O", "radicals_formed": "[CH2]C=Cc1ccc(N)cc1 + hydroxyl radical ([OH])", "bond_dissociation_enthalpy_kj_per_mol": 313}
{"bond": "C-H", "radicals_formed": "Nc1ccc(C=C[CH]O)cc1 + hydrogen atom ([H])", "bond_dissociation_enthalpy_kj_per_mol": 318}
{"bond": "N-H", "radicals_formed": "[NH]c1ccc(C=CCO)cc1 + hydrogen atom ([H])", "bond_dissociation_enthalpy_kj_per_mol": 373}
{"bond": "C-C", "radicals_formed": "[CH]=Cc1ccc(N)cc1 + [CH2]O", "bond_dissociation_enthalpy_kj_per_mol": 410}
{"bond": "C-H", "radicals_formed": "Nc1ccc([C]=CCO)cc1 + hydrogen atom ([H])", "bond_dissociation_enthalpy_kj_per_mol": 433}
{"bond": "C-N", "radicals_formed": "amino radical ([NH2]) + OCC=Cc1cc[c]cc1", "bond_dissociation_enthalpy_kj_per_mol": 438}
{"bond": "O-H", "radicals_formed": "Nc1ccc(C=CC[O])cc1 + hydrogen atom ([H])", "bond_dissociation_enthalpy_kj_per_mol": 442}
{"bond": "C-H", "radicals_formed": "Nc1ccc(C=[C]CO)cc1 + hydrogen atom ([H])", "bond_dissociation_enthalpy_kj_per_mol": 458}
{"bond": "C-H", "radicals_formed": "Nc1c[c]c(C=CCO)cc1 + hydrogen atom ([H])", "bond_dissociation_enthalpy_kj_per_mol": 469}
{"bond": "C-H", "radicals_formed": "Nc1[c]cc(C=CCO)cc1 + hydrogen atom ([H])", "bond_dissociation_enthalpy_kj_per_mol": 473}
{"bond": "C-C", "radicals_formed": "Nc1cc[c]cc1 + [CH]=CCO", "bond_dissociation_enthalpy_kj_per_mol": 494}

**Nc1ccc(CC=CCCl)cc1**

{"bond": "C-Cl", "radicals_formed": "[CH2]C=CCc1ccc(N)cc1 + chlorine atom ([Cl])", "bond_dissociation_enthalpy_kj_per_mol": 295}
{"bond": "C-H", "radicals_formed": "Nc1ccc([CH]C=CCCl)cc1 + hydrogen atom ([H])", "bond_dissociation_enthalpy_kj_per_mol": 336}
{"bond": "C-H", "radicals_formed": "Nc1ccc(CC=C[CH]Cl)cc1 + hydrogen atom ([H])", "bond_dissociation_enthalpy_kj_per_mol": 352}
{"bond": "C-C", "radicals_formed": "Nc1cc[c]cc1 + [CH2]C=CCCl", "bond_dissociation_enthalpy_kj_per_mol": 372}
{"bond": "C-C", "radicals_formed": "[CH2]c1ccc(N)cc1 + [CH]=CCCl", "bond_dissociation_enthalpy_kj_per_mol": 373}
{"bond": "N-H", "radicals_formed": "[NH]c1ccc(CC=CCCl)cc1 + hydrogen atom ([H])", "bond_dissociation_enthalpy_kj_per_mol": 378}
{"bond": "C-C", "radicals_formed": "[CH]=CCc1ccc(N)cc1 + [CH2]Cl", "bond_dissociation_enthalpy_kj_per_mol": 419}
{"bond": "C-N", "radicals_formed": "amino radical ([NH2]) + ClCC=CCc1cc[c]cc1", "bond_dissociation_enthalpy_kj_per_mol": 436}
{"bond": "C-H", "radicals_formed": "Nc1ccc(C[C]=CCCl)cc1 + hydrogen atom ([H])", "bond_dissociation_enthalpy_kj_per_mol": 453}
{"bond": "C-H", "radicals_formed": "Nc1ccc(CC=[C]CCl)cc1 + hydrogen atom ([H])", "bond_dissociation_enthalpy_kj_per_mol": 458}
{"bond": "C-H", "radicals_formed": "Nc1c[c]c(CC=CCCl)cc1 + hydrogen atom ([H])", "bond_dissociation_enthalpy_kj_per_mol": 471}
{"bond": "C-H", "radicals_formed": "Nc1[c]cc(CC=CCCl)cc1 + hydrogen atom ([H])", "bond_dissociation_enthalpy_kj_per_mol": 474}

**O=C(C=CCCc1ccccc1)OO**

{"bond": "O-O", "radicals_formed": "[O]C(=O)C=CCCc1ccccc1 + hydroxyl radical ([OH])", "bond_dissociation_enthalpy_kj_per_mol": 193}
{"bond": "C-C", "radicals_formed": "[CH2]C=CC(=O)OO + benzyl radical ([CH2]c1ccccc1)", "bond_dissociation_enthalpy_kj_per_mol": 259}
{"bond": "C-O", "radicals_formed": "O=[C]C=CCCc1ccccc1 + [O]O", "bond_dissociation_enthalpy_kj_per_mol": 345}
{"bond": "C-H", "radicals_formed": "O=C(C=C[CH]Cc1ccccc1)OO + hydrogen atom ([H])", "bond_dissociation_enthalpy_kj_per_mol": 353}
{"bond": "C-H", "radicals_formed": "O=C(C=CC[CH]c1ccccc1)OO + hydrogen atom ([H])", "bond_dissociation_enthalpy_kj_per_mol": 369}
{"bond": "O-H", "radicals_formed": "[O]OC(=O)C=CCCc1ccccc1 + hydrogen atom ([H])", "bond_dissociation_enthalpy_kj_per_mol": 407}
{"bond": "C-C", "radicals_formed": "[CH2]CC=CC(=O)OO + phenyl radical ([c]1ccccc1)", "bond_dissociation_enthalpy_kj_per_mol": 434}
{"bond": "C-C", "radicals_formed": "[CH]=CC(=O)OO + [CH2]Cc1ccccc1", "bond_dissociation_enthalpy_kj_per_mol": 440}
{"bond": "C-H", "radicals_formed": "O=C(C=[C]CCc1ccccc1)OO + hydrogen atom ([H])", "bond_dissociation_enthalpy_kj_per_mol": 456}
{"bond": "C-H", "radicals_formed": "O=C(C=CCCc1[c]cccc1)OO + hydrogen atom ([H])", "bond_dissociation_enthalpy_kj_per_mol": 472}
{"bond": "C-H", "radicals_formed": "O=C(C=CCCc1c[c]ccc1)OO + hydrogen atom ([H])", "bond_dissociation_enthalpy_kj_per_mol": 472}
{"bond": "C-H", "radicals_formed": "O=C([C]=CCCc1ccccc1)OO + hydrogen atom ([H])", "bond_dissociation_enthalpy_kj_per_mol": 473}
{"bond": "C-H", "radicals_formed": "O=C(C=CCCc1cc[c]cc1)OO + hydrogen atom ([H])", "bond_dissociation_enthalpy_kj_per_mol": 473}

**O=C(O)C=CCBr**

{"bond": "C-Br", "radicals_formed": "[CH2]C=CC(=O)O + bromine atom ([Br])", "bond_dissociation_enthalpy_kj_per_mol": 222}
{"bond": "C-H", "radicals_formed": "O=C(O)C=C[CH]Br + hydrogen atom ([H])", "bond_dissociation_enthalpy_kj_per_mol": 347}
{"bond": "C-C", "radicals_formed": "[CH]=CC(=O)O + [CH2]Br", "bond_dissociation_enthalpy_kj_per_mol": 426}
{"bond": "C-C", "radicals_formed": "O=[C]O + [CH]=CCBr", "bond_dissociation_enthalpy_kj_per_mol": 439}
{"bond": "C-H", "radicals_formed": "O=C(O)C=[C]CBr + hydrogen atom ([H])", "bond_dissociation_enthalpy_kj_per_mol": 456}
{"bond": "C-O", "radicals_formed": "O=[C]C=CCBr + hydroxyl radical ([OH])", "bond_dissociation_enthalpy_kj_per_mol": 456}
{"bond": "O-H", "radicals_formed": "[O]C(=O)C=CCBr + hydrogen atom ([H])", "bond_dissociation_enthalpy_kj_per_mol": 461}
{"bond": "C-H", "radicals_formed": "O=C(O)[C]=CCBr + hydrogen atom ([H])", "bond_dissociation_enthalpy_kj_per_mol": 473}

**O=C(O)C=CCC(=O)O**

{"bond": "C-C", "radicals_formed": "[CH2]C=CC(=O)O + O=[C]O", "bond_dissociation_enthalpy_kj_per_mol": 313}
{"bond": "C-H", "radicals_formed": "O=C(O)[CH]C=CC(=O)O + hydrogen atom ([H])", "bond_dissociation_enthalpy_kj_per_mol": 339}
{"bond": "C-C", "radicals_formed": "[CH]=CC(=O)O + [CH2]C(=O)O", "bond_dissociation_enthalpy_kj_per_mol": 410}
{"bond": "C-C", "radicals_formed": "O=[C]O + [CH]=CCC(=O)O", "bond_dissociation_enthalpy_kj_per_mol": 438}
{"bond": "C-O", "radicals_formed": "O=[C]C=CCC(=O)O + hydroxyl radical ([OH])", "bond_dissociation_enthalpy_kj_per_mol": 455}
{"bond": "C-H", "radicals_formed": "O=C(O)C=[C]CC(=O)O + hydrogen atom ([H])", "bond_dissociation_enthalpy_kj_per_mol": 456}
{"bond": "C-O", "radicals_formed": "O=[C]CC=CC(=O)O + hydroxyl radical ([OH])", "bond_dissociation_enthalpy_kj_per_mol": 458}
{"bond": "O-H", "radicals_formed": "[O]C(=O)C=CCC(=O)O + hydrogen atom ([H])", "bond_dissociation_enthalpy_kj_per_mol": 459}
{"bond": "O-H", "radicals_formed": "[O]C(=O)CC=CC(=O)O + hydrogen atom ([H])", "bond_dissociation_enthalpy_kj_per_mol": 462}
{"bond": "C-H", "radicals_formed": "O=C(O)[C]=CCC(=O)O + hydrogen atom ([H])", "bond_dissociation_enthalpy_kj_per_mol": 472}

**O=C(O)C=CCC1CC1**

{"bond": "C-H", "radicals_formed": "O=C(O)C=C[CH]C1CC1 + hydrogen atom ([H])", "bond_dissociation_enthalpy_kj_per_mol": 340}
{"bond": "C-C", "radicals_formed": "[CH2]C=CC(=O)O + [CH]1CC1", "bond_dissociation_enthalpy_kj_per_mol": 345}
{"bond": "C-C", "radicals_formed": "[CH]=CC(=O)O + [CH2]C1CC1", "bond_dissociation_enthalpy_kj_per_mol": 421}
{"bond": "C-C", "radicals_formed": "O=[C]O + [CH]=CCC1CC1", "bond_dissociation_enthalpy_kj_per_mol": 443}
{"bond": "C-H", "radicals_formed": "O=C(O)C=CC[C]1CC1 + hydrogen atom ([H])", "bond_dissociation_enthalpy_kj_per_mol": 446}
{"bond": "C-O", "radicals_formed": "O=[C]C=CCC1CC1 + hydroxyl radical ([OH])", "bond_dissociation_enthalpy_kj_per_mol": 454}
{"bond": "C-H", "radicals_formed": "O=C(O)C=[C]CC1CC1 + hydrogen atom ([H])", "bond_dissociation_enthalpy_kj_per_mol": 455}
{"bond": "C-H", "radicals_formed": "O=C(O)C=CCC1[CH]C1 + hydrogen atom ([H])", "bond_dissociation_enthalpy_kj_per_mol": 456}
{"bond": "O-H", "radicals_formed": "[O]C(=O)C=CCC1CC1 + hydrogen atom ([H])", "bond_dissociation_enthalpy_kj_per_mol": 457}
{"bond": "C-H", "radicals_formed": "O=C(O)[C]=CCC1CC1 + hydrogen atom ([H])", "bond_dissociation_enthalpy_kj_per_mol": 472}

**O=C(O)C=CCCc1ccccc1**

{"bond": "C-C", "radicals_formed": "[CH2]C=CC(=O)O + benzyl radical ([CH2]c1ccccc1)", "bond_dissociation_enthalpy_kj_per_mol": 257}
{"bond": "C-H", "radicals_formed": "O=C(O)C=C[CH]Cc1ccccc1 + hydrogen atom ([H])", "bond_dissociation_enthalpy_kj_per_mol": 352}
{"bond": "C-H", "radicals_formed": "O=C(O)C=CC[CH]c1ccccc1 + hydrogen atom ([H])", "bond_dissociation_enthalpy_kj_per_mol": 377}
{"bond": "C-C", "radicals_formed": "[CH2]CC=CC(=O)O + phenyl radical ([c]1ccccc1)", "bond_dissociation_enthalpy_kj_per_mol": 432}
{"bond": "C-C", "radicals_formed": "[CH]=CC(=O)O + [CH2]Cc1ccccc1", "bond_dissociation_enthalpy_kj_per_mol": 434}
{"bond": "C-C", "radicals_formed": "O=[C]O + [CH]=CCCc1ccccc1", "bond_dissociation_enthalpy_kj_per_mol": 443}
{"bond": "C-H", "radicals_formed": "O=C(O)C=[C]CCc1ccccc1 + hydrogen atom ([H])", "bond_dissociation_enthalpy_kj_per_mol": 454}
{"bond": "C-O", "radicals_formed": "O=[C]C=CCCc1ccccc1 + hydroxyl radical ([OH])", "bond_dissociation_enthalpy_kj_per_mol": 455}
{"bond": "O-H", "radicals_formed": "[O]C(=O)C=CCCc1ccccc1 + hydrogen atom ([H])", "bond_dissociation_enthalpy_kj_per_mol": 458}
{"bond": "C-H", "radicals_formed": "O=C(O)[C]=CCCc1ccccc1 + hydrogen atom ([H])", "bond_dissociation_enthalpy_kj_per_mol": 470}
{"bond": "C-H", "radicals_formed": "O=C(O)C=CCCc1[c]cccc1 + hydrogen atom ([H])", "bond_dissociation_enthalpy_kj_per_mol": 470}
{"bond": "C-H", "radicals_formed": "O=C(O)C=CCCc1c[c]ccc1 + hydrogen atom ([H])", "bond_dissociation_enthalpy_kj_per_mol": 471}
{"bond": "C-H", "radicals_formed": "O=C(O)C=CCCc1cc[c]cc1 + hydrogen atom ([H])", "bond_dissociation_enthalpy_kj_per_mol": 472}

**O=C(O)C=CC[N+](=O)[O-]**

{"bond": "C-N", "radicals_formed": "[CH2]C=CC(=O)O + O=[N+][O-]", "bond_dissociation_enthalpy_kj_per_mol": 177}
{"bond": "C-H", "radicals_formed": "O=C(O)C=C[CH][N+](=O)[O-] + hydrogen atom ([H])", "bond_dissociation_enthalpy_kj_per_mol": 350}
{"bond": "C-C", "radicals_formed": "[CH]=CC(=O)O + [CH2][N+](=O)[O-]", "bond_dissociation_enthalpy_kj_per_mol": 422}
{"bond": "C-C", "radicals_formed": "O=[C]O + [CH]=CC[N+](=O)[O-]", "bond_dissociation_enthalpy_kj_per_mol": 437}
{"bond": "C-O", "radicals_formed": "O=[C]C=CC[N+](=O)[O-] + hydroxyl radical ([OH])", "bond_dissociation_enthalpy_kj_per_mol": 459}
{"bond": "C-H", "radicals_formed": "O=C(O)C=[C]C[N+](=O)[O-] + hydrogen atom ([H])", "bond_dissociation_enthalpy_kj_per_mol": 464}
{"bond": "O-H", "radicals_formed": "[O]C(=O)C=CC[N+](=O)[O-] + hydrogen atom ([H])", "bond_dissociation_enthalpy_kj_per_mol": 465}
{"bond": "C-H", "radicals_formed": "O=C(O)[C]=CC[N+](=O)[O-] + hydrogen atom ([H])", "bond_dissociation_enthalpy_kj_per_mol": 473}